Distorted molecules, computed positions (Å) and forces (eV/Å, ±0.009). Atoms in the order of the SMILES, hydrogens last

**COC(=O)CC[C@@H](Br)c1ccc(OC)cc1**

Energy above the relaxed shape: 9.955 eV

31
positions, forces
C -4.440 1.351 -3.171 -2.719 -0.623 -4.286
O -4.370 0.259 -2.296 5.814 1.830 0.398
C -2.899 0.232 -1.879 -4.530 -5.338 2.590
O -1.910 0.789 -2.172 -0.779 1.514 -1.324
C -2.924 -1.047 -0.856 4.229 0.752 -8.486
C -1.547 -1.074 -0.438 5.401 -3.554 1.603
C -0.934 0.070 0.425 -3.104 0.135 -0.778
Br -2.077 0.279 2.007 -0.655 0.035 0.634
C 0.390 -0.137 0.919 2.915 3.587 -1.949
C 0.944 -1.233 1.385 0.759 -8.936 6.790
C 2.228 -1.487 2.027 1.529 5.045 -4.691
C 3.388 -0.334 1.467 -12.732 -5.129 2.004
O 4.463 -0.746 1.871 7.700 1.321 -0.340
C 5.557 0.228 1.456 -4.704 1.309 9.954
C 2.685 0.663 0.805 9.017 0.070 1.358
C 1.412 0.808 0.650 -6.867 3.018 -4.167
H -5.526 1.374 -3.238 -0.172 0.719 -0.735
H -4.060 1.159 -4.309 -0.521 0.077 2.806
H -4.145 2.345 -2.919 0.870 0.245 1.050
H -3.321 -2.014 -1.407 1.679 1.672 -0.084
H -3.641 -1.115 -0.260 -5.743 1.080 6.104
H -0.734 -1.135 -1.384 -2.351 -0.159 2.375
H -1.379 -2.071 0.246 -0.109 2.184 -1.752
H -1.113 1.046 -0.050 0.689 -0.521 0.117
H 0.249 -2.187 1.836 1.183 2.533 -1.815
H 2.761 -2.378 2.347 -0.971 -0.205 0.150
H 5.101 1.349 1.920 1.687 -2.924 -0.331
H 6.366 -0.105 1.964 2.727 -0.618 0.650
H 5.447 0.525 0.591 0.032 1.367 -9.203
H 3.503 1.319 0.524 -1.044 1.383 -1.029
H 1.083 1.688 -0.138 0.769 -1.869 2.390

**CS[C@@H](O)[C@@H](O)C[C@@H]1CO1**

Energy above the relaxed shape: 6.432 eV

22
positions, forces
C -0.194 1.912 -2.822 3.304 0.731 2.579
S 0.407 0.207 -2.702 -0.135 0.033 -0.038
C 0.489 -0.025 -0.935 2.295 0.283 2.050
O 1.280 1.020 -0.226 -1.745 0.341 -3.328
C -0.978 -0.166 -0.270 13.399 20.151 5.734
O -1.473 -1.063 -0.681 -11.762 -20.134 -11.945
C -0.688 -0.097 1.160 -4.720 -9.852 2.094
C 0.152 -1.363 1.757 -3.928 0.954 -8.530
C 0.889 -1.171 2.818 5.398 -1.146 9.404
O 1.681 -1.010 1.632 -1.817 -0.164 0.741
H -1.135 2.045 -2.405 -1.849 0.068 0.427
H -0.125 2.207 -3.826 -0.010 0.376 -1.278
H 0.536 2.569 -2.156 -1.352 -1.292 -1.539
H 1.082 -1.022 -0.803 -1.323 1.436 -0.274
H 1.644 0.655 0.548 0.625 -1.290 1.403
H -1.412 0.847 -0.431 -0.394 0.314 -0.412
H -1.414 -1.138 -1.792 0.012 0.475 3.923
H -1.844 -0.457 1.584 2.717 1.170 -0.527
H -0.439 0.677 1.677 1.586 5.178 2.244
H -0.140 -2.339 1.274 0.571 1.046 0.921
H 1.312 -2.179 3.452 -1.376 2.758 -1.590
H 0.718 -0.308 3.613 0.506 -1.436 -2.059